Isomers, computed (isolated molecules, 298.15 K)

**C11H13F3O4 (±0.012 eV)**

{"isomer": "OCC/C=C\\C#C[C@]1(O)[C@H](CO)[C@H]1OC(F)(F)F", "relative_enthalpy_ev": 0.000}
{"isomer": "OCC/C=C/C#C[C@]1(O)[C@@H](CO)[C@@H]1OC(F)(F)F", "relative_enthalpy_ev": 0.211}
{"isomer": "OCC/C=C/C#C[C@]1(O)[C@H](CO)[C@H]1OC(F)(F)F", "relative_enthalpy_ev": 0.226}
{"isomer": "OCC/C=C/C#C[C@]1(O)[C@@H](CO)[C@H]1OC(F)(F)F", "relative_enthalpy_ev": 0.281}

**C5H10N2O2 (±0.008 eV)**

{"isomer": "N/C=N\\C(=O)CCCO", "relative_enthalpy_ev": 0.000}
{"isomer": "N/C=N/C(=O)CCCO", "relative_enthalpy_ev": 0.036}

**C10H20Si (±0.02 eV)**

{"isomer": "C=C(C)[C@H]1CC[C@@H]1[Si](C)(C)C", "relative_enthalpy_ev": 0.000}
{"isomer": "CC/C=C(\\C1CC1)[Si](C)(C)C", "relative_enthalpy_ev": 0.204}

**C13H15ClN4O3S3 (±0.015 eV)**

{"isomer": "CS[C@H](Cl)c1ccc(/C=N/O)cc1NS(=O)(=O)[C@H]1CS[C@H](C#N)N1", "relative_enthalpy_ev": 0.000}
{"isomer": "CS[C@H](Cl)c1ccc(/C=N\\O)cc1NS(=O)(=O)[C@H]1CS[C@H](C#N)N1", "relative_enthalpy_ev": 0.035}
{"isomer": "CS[C@H](Cl)c1ccc(/C=N\\O)cc1NS(=O)(=O)[C@@H]1CS[C@H](C#N)N1", "relative_enthalpy_ev": 0.066}
{"isomer": "CS[C@H](Cl)c1ccc(/C=N\\O)cc1NS(=O)(=O)[C@H]1CS[C@@H](C#N)N1", "relative_enthalpy_ev": 0.094}